# Reaction enthalpies from bond strengths (computed, gas phase, 298.15 K, bond dissociation enthalpies in kJ/mol, ±2 kJ/mol)

CC1CCN(C2CC2)C(=O)C1 + BrBr (bromine) → CBr (bromomethane) + O=C1CC(Br)CCN1C1CC1; broken C-C in CC1CCN(C2CC2)C(=O)C1 374, Br-Br in BrBr (bromine) 192; formed C-Br in CBr (bromomethane) 294, C-Br in O=C1CC(Br)CCN1C1CC1 296; ΔH 566 - 590 = -24 kJ/mol